**Geometry, computed (gas phase, Å, at the energy minimum)**

21
C9H10OS
H -0.9465 1.2812 0.6372
H -0.5779 1.1439 -1.9369
H 2.1893 -2.1570 -2.4669
C 0.8368 -0.4284 -2.6062
C 0.0890 -0.2274 -0.4157
H 0.9313 -0.1777 -3.6511
H -3.3672 -1.9669 0.5455
H 2.2640 2.7088 1.6022
H -2.0074 -1.7044 -0.6817
C 1.1046 1.0791 2.1366
C 1.4702 2.0466 1.2961
C -0.6656 0.2327 0.7930
H 1.0354 2.1886 0.3204
S 1.1382 -1.5844 -0.3452
C -1.9097 -0.5595 1.0860
H 1.5876 0.9409 3.0931
C -2.4547 -1.4584 0.2716
C 1.4987 -1.4659 -2.0147
H -2.3678 -0.3269 2.0396
C 0.0261 0.2852 -1.6813
O 0.1257 0.1500 1.9784
SMILES: C=CO[C@H](C=C)c1cccs1

27
C9H14O4
O -1.5557 -0.5175 0.2120
H 0.0775 1.1120 2.9496
H 0.2459 -1.4877 2.8332
H 2.5883 0.4605 -0.8908
H 2.4661 -1.1871 -1.5659
C -1.5094 -1.0867 -1.0737
C 0.3938 0.5747 2.0461
C 2.0440 -0.1862 -1.5685
H 0.0062 1.1078 1.1747
C -2.4301 -0.3472 -1.9990
H -3.1933 1.0247 -0.6025
H 2.0231 2.3929 1.1278
H -1.8021 -2.1426 -1.0371
C 2.3544 1.8260 2.0046
O 0.7025 -0.2162 -1.0642
O 1.8109 0.5278 2.0054
H -1.3165 -2.3396 1.1828
H 3.4362 1.7275 1.9816
C -0.9836 -1.3065 1.1761
O 0.1988 -1.7639 -2.6176
H 2.0640 2.3792 2.9035
C -0.1177 -0.8234 2.0616
C -3.1941 0.6736 -1.6233
H -3.8351 1.1695 -2.3366
C -0.1050 -1.0750 -1.6772
H 2.0527 0.2066 -2.5819
H -2.4218 -0.7032 -3.0210
SMILES: C=C[C@H](O/C=C\COC)C(=O)OC

22
C12H8N2
H 0.9551 0.4131 -1.1490
C 0.6997 -4.1609 -1.0270
C 0.9115 -1.7210 -1.0940
H 1.0026 1.2817 0.9524
H -1.5185 3.0159 0.4257
C -1.6758 -1.4545 -0.1122
C -1.1493 -2.7190 -0.3144
C 0.4281 2.1925 0.8498
H 0.4479 4.2934 1.1401
C -0.9276 2.1109 0.3508
H 1.9083 -1.8334 -1.4941
C 0.3761 -0.4594 -0.8827
H -2.5793 1.0821 -0.3869
H -2.6849 -1.3489 0.2624
C 0.9858 3.3590 1.2233
H -1.7366 -3.6003 -0.1025
C -1.5259 1.0098 -0.1438
C -0.9175 -0.3070 -0.3721
N 3.3951 3.4912 2.1512
N 1.1391 -5.2162 -1.2122
C 2.3142 3.4257 1.7381
C 0.1519 -2.8548 -0.8029
SMILES: N#C/C=C/C=C\c1ccc(C#N)cc1

22
C12H8N2
C -2.3705 3.4659 1.0871
H -1.3107 0.9841 1.1834
N 2.7545 -5.1560 -0.6250
H -2.7304 4.4742 0.9524
H 0.5435 -3.1879 1.2109
H -1.1362 3.5207 -0.5968
C 0.2063 -1.2044 0.4729
H 0.2426 1.7171 -1.3548
C 0.5087 -0.2577 -0.5156
N -3.2870 2.1524 3.1181
C -0.9595 1.5791 0.3492
H 2.6828 -2.1341 -2.3472
C 1.6758 -2.7999 -0.5728
C 0.7809 -2.4619 0.4474
C 2.2713 -4.1036 -0.6007
C 1.9902 -1.8690 -1.5620
C -1.4823 2.9184 0.2338
H 1.6504 0.1100 -2.2952
C 1.4078 -0.6117 -1.5269
H -0.4823 -0.9605 1.2687
C -2.8795 2.7449 2.2091
C -0.0765 1.0801 -0.5362
SMILES: N#C/C=C\C=C\c1ccc(C#N)cc1

31
C9H8F3N7O3S
N -2.4086 2.1185 -1.6424
F -6.3448 2.6646 -2.0017
C 2.9570 -0.4984 0.1472
N -0.2797 0.5380 -0.5403
C -1.4902 0.1956 -0.3050
N 2.0196 0.3243 -0.3658
H 6.3180 0.2055 1.5002
O -1.0516 -2.2549 1.2709
N 2.4281 -1.5136 0.7856
O 5.3039 -1.3107 -0.6403
C 0.7886 -0.1881 -0.0546
N 0.8209 -3.3708 1.8782
C 1.0705 -1.3459 0.6786
N -4.5048 1.6225 -1.2941
N -3.8275 0.6664 -0.6267
C 5.2486 0.0208 1.5791
H -1.7696 -0.6725 0.2871
H 2.1837 1.1601 -0.9057
H 5.0559 -0.9048 2.1139
C -3.6370 2.4795 -1.8963
H -3.9602 3.3181 -2.4862
C -5.9308 1.6135 -1.3059
F -6.3950 0.5144 -1.8712
O 4.7064 1.1046 -0.7366
H 0.2799 -4.1100 2.2846
F -6.4151 1.6885 -0.0809
S 4.6708 -0.1661 -0.0726
C -2.5693 1.0033 -0.8622
C 0.1674 -2.3471 1.2911
H 4.7428 0.8637 2.0404
H 1.8221 -3.4190 1.8316
SMILES: CS(=O)(=O)c1nc(C(N)=O)c(/N=C/c2ncn(C(F)(F)F)n2)[nH]1

31
C9H8F3N7O3S
C 4.7297 -2.0396 -0.0533
C -2.4055 1.3308 0.0513
S -3.4880 2.5344 -0.6278
F 4.6458 -3.2463 0.4686
F 4.9139 -2.1419 -1.3632
F 5.7707 -1.4247 0.4795
N 1.7307 -0.0987 -0.0989
O -4.8196 2.0246 -0.6420
N -2.2921 0.0795 -0.3118
H 1.7851 0.0744 3.3073
C -0.8930 -1.8498 0.3919
N 3.1031 -1.0652 1.4257
O -3.1658 3.7437 0.0749
C 1.2381 0.1061 2.3713
H 2.8611 -0.7488 -1.7901
H -1.9088 3.0239 -2.2996
H -3.5981 3.3811 -2.7755
C 2.7021 -0.7046 -0.7279
H -1.4758 2.5606 1.4927
H -2.3871 -2.1408 -0.9706
H -1.4559 -3.5541 -0.5511
C -1.2899 -0.4332 0.4743
C -0.8017 0.5485 1.3248
H -3.0195 1.6877 -2.7572
C -2.9340 2.6665 -2.2938
O -0.0005 -2.3234 1.0797
N 0.0512 0.5695 2.4132
N -1.5381 1.6609 1.0436
C 2.0055 -0.3610 1.2161
N -1.5942 -2.5616 -0.5210
N 3.5308 -1.2985 0.1690
SMILES: CS(=O)(=O)c1nc(C(N)=O)c(/N=C\c2ncn(C(F)(F)F)n2)[nH]1